# Enthalpies of isomers, calculated (gas phase, 298.15 K)

## C12H22N2O2SSi (±0.8 kcal/mol)

isomer: enthalpy above the lowest of these (kcal/mol)
CO[C@]1(Cn2ccnc2)CC[C@@](S)([Si](C)(C)C)O1: 0.0
CN[C@H]1[C@@H]2SC[C@H](C=O)[C@@H]2N[C@H]1C(=O)[Si](C)(C)C: 8.5

## C9H16BrNO4S (±0.3 kcal/mol)

CC(C)(O[C@H]1CC[C@@H](C(=O)Br)C1)S(N)(=O)=O: 0.0
CC(C)(O[C@H]1CC[C@H](C(=O)Br)C1)S(N)(=O)=O: 1.7